Conformers (calculated, gas phase, atoms numbered as in the SMILES, hydrogens last, from a machine-learned potential, ±0.1 kcal/mol)

CCO/C=C/c1ncc(C[C@@H]2C[C@H]3O[C@@H]3OCS2)o1

| conformer | shape | energy above the lowest (kcal/mol) |
| --- | --- | --- |
| 1 | C1-C2-O3-C4 178°; C2-O3-C4-C5 1°; C4-C5-C6-N7 179°; C8-C9-C10-C11 117°; C9-C10-C11-C12 -58° | 0.00 |
| 2 | C1-C2-O3-C4 -180°; C2-O3-C4-C5 1°; C4-C5-C6-N7 -178°; C8-C9-C10-C11 -100°; C9-C10-C11-C12 -59° | 0.29 |
| 3 | C1-C2-O3-C4 -179°; C2-O3-C4-C5 0°; C4-C5-C6-N7 -1°; C8-C9-C10-C11 118°; C9-C10-C11-C12 -58° | 0.36 |
| 4 | C1-C2-O3-C4 179°; C2-O3-C4-C5 1°; C4-C5-C6-N7 -179°; C8-C9-C10-C11 108°; C9-C10-C11-C12 73° | 0.67 |
| 5 | C1-C2-O3-C4 -178°; C2-O3-C4-C5 -1°; C4-C5-C6-N7 -178°; C8-C9-C10-C11 102°; C9-C10-C11-C12 65° | 0.90 |

CCO/C=C/c1ncc(C[C@@H]2C[C@H]3O[C@H]3OCS2)o1

| conformer | shape | energy above the lowest (kcal/mol) |
| --- | --- | --- |
| 1 | C1-C2-O3-C4 180°; C2-O3-C4-C5 1°; C4-C5-C6-N7 -178°; C8-C9-C10-C11 -119°; C9-C10-C11-C12 -174° | 0.00 |
| 2 | C1-C2-O3-C4 80°; C2-O3-C4-C5 2°; C4-C5-C6-N7 -179°; C8-C9-C10-C11 121°; C9-C10-C11-C12 -61° | 0.72 |
| 3 | C1-C2-O3-C4 180°; C2-O3-C4-C5 -179°; C4-C5-C6-N7 -177°; C8-C9-C10-C11 123°; C9-C10-C11-C12 -60° | 1.32 |
| 4 | C1-C2-O3-C4 77°; C2-O3-C4-C5 -170°; C4-C5-C6-N7 3°; C8-C9-C10-C11 120°; C9-C10-C11-C12 -61° | 1.69 |
| 5 | C1-C2-O3-C4 -179°; C2-O3-C4-C5 -1°; C4-C5-C6-N7 179°; C8-C9-C10-C11 -126°; C9-C10-C11-C12 -173° | 2.91 |